## Tautomers, calculated (gas phase, 298.15 K, machine-learned potential, ±0.4 kcal/mol)

tautomer A: tautomer B; ΔH (A to B) (kcal/mol); ΔG (A to B) (kcal/mol); B at equilibrium (%)
Fc1cc[nH]c(=S)n1: Fc1ccnc(S)n1; -5.8; -5.9; >99
Fc1ccnc(=S)[nH]1: Fc1ccnc(S)n1; -13.0; -13.0; >99
C=C(O)ONCc1ccc(C)cc1: CC(=O)ONCc1ccc(C)cc1; -25.6; -25.9; >99